**Calculated bond dissociation enthalpies (isolated molecules, 298.15 K, some bonds left out, machine-learned potential, ±0.4 kcal/mol)**

CNCBr

bond  radicals formed                   bond dissociation enthalpy (kcal/mol)
C-N   methyl radical ([CH3]) + [NH]CBr  87.0
C-N   C[NH] + [CH2]Br                   88.2
C-Br  [CH2]NC + bromine atom ([Br])     68.8
C-H   [CH2]NCBr + hydrogen atom ([H])   94.6
N-H   C[N]CBr + hydrogen atom ([H])     99.8
C-H   CN[CH]Br + hydrogen atom ([H])    97.6

CNCC(=O)OC

bond  radicals formed                        bond dissociation enthalpy (kcal/mol)
C-N   methyl radical ([CH3]) + COC(=O)C[NH]  81.8
C-N   C[NH] + [CH2]C(=O)OC                   78.9
C-C   [CH2]NC + CO[C]=O                      86.0
C-O   CNC[C]=O + methoxy radical (C[O])      99.5
C-H   [CH2]NCC(=O)OC + hydrogen atom ([H])   92.9
N-H   C[N]CC(=O)OC + hydrogen atom ([H])     97.4
C-H   CN[CH]C(=O)OC + hydrogen atom ([H])    79.6
C-H   [CH2]OC(=O)CNC + hydrogen atom ([H])   99.5

CNCC(C)C

bond  radicals formed                       bond dissociation enthalpy (kcal/mol)
C-N   methyl radical ([CH3]) + CC(C)C[NH]   80.8
C-N   C[NH] + [CH2]C(C)C                    82.6
C-C   [CH2]NC + isopropyl radical (C[CH]C)  80.1
C-C   C[CH]CNC + methyl radical ([CH3])     88.5
C-H   [CH2]NCC(C)C + hydrogen atom ([H])    92.0
N-H   C[N]CC(C)C + hydrogen atom ([H])      93.4
C-H   CN[CH]C(C)C + hydrogen atom ([H])     91.9
C-H   CNC[C](C)C + hydrogen atom ([H])      96.9
C-H   [CH2]C(C)CNC + hydrogen atom ([H])    101.6

CNCC(F)(F)F

bond  radicals formed                         bond dissociation enthalpy (kcal/mol)
C-N   methyl radical ([CH3]) + [NH]CC(F)(F)F  83.0
C-N   C[NH] + [CH2]C(F)(F)F                   84.5
C-C   [CH2]NC + F[C](F)F                      92.3
C-F   CNC[C](F)F + fluorine atom ([F])        127.2
C-H   [CH2]NCC(F)(F)F + hydrogen atom ([H])   93.3
N-H   C[N]CC(F)(F)F + hydrogen atom ([H])     95.3
C-H   CN[CH]C(F)(F)F + hydrogen atom ([H])    91.0